Calculated proton affinities (isolated molecules, 298.15 K, machine-learned potential, ±1.9 kJ/mol)

C=CC=CC=CS:

{"ion_formed": "C=CC=CC=C[SH2+]", "atom": "S", "proton_affinity_kj_per_mol": 800}

C=CC=CC=CSC:

{"ion_formed": "C=CC=CC=C[SH+]C", "atom": "S", "proton_affinity_kj_per_mol": 851}